Bond lengths and angles, computed (gas phase, atoms numbered as in the SMILES, hydrogens last)

C=CO[C@H](/C=C/O)C(=O)O

| bond | length (Å) |
| --- | --- |
| C1=C2 | 1.332 |
| C2-O3 | 1.360 |
| O3-C4 | 1.401 |
| C4-C5 | 1.501 |
| C5=C6 | 1.331 |
| C6-O7 | 1.357 |
| C4-C8 | 1.527 |
| C8=O9 | 1.196 |
| C8-O10 | 1.351 |

| angle | value (degrees) |
| --- | --- |
| C1-C2-O3 | 128.0 |
| C2-O3-C4 | 116.3 |
| O3-C4-C5 | 109.6 |
| O3-C4-C8 | 110.6 |
| C5-C4-C8 | 108.4 |
| C4-C5-C6 | 122.8 |
| C5-C6-O7 | 125.6 |
| C4-C8-O9 | 126.2 |
| C4-C8-O10 | 109.9 |
| O9-C8-O10 | 123.9 |

COc1ccc(C(=O)/C=C/[C@H](O)[N+](=O)[O-])cc1

| bond | length (Å) |
| --- | --- |
| C1-O2 | 1.417 |
| O2-C3 | 1.351 |
| C3:C4 | 1.401 |
| C4:C5 | 1.377 |
| C5:C6 | 1.403 |
| C6-C7 | 1.483 |
| C7=O8 | 1.219 |
| C7-C9 | 1.494 |
| C9=C10 | 1.332 |
| C10-C11 | 1.499 |
| C11-O12 | 1.374 |
| C11-N13 | 1.532 |
| N13=O14 | 1.221 |
| N13-O15 | 1.214 |
| C6:C16 | 1.392 |
| C16:C17 | 1.393 |
| C17:C3 | 1.392 |

| angle | value (degrees) |
| --- | --- |
| C1-O2-C3 | 117.3 |
| O2-C3-C4 | 115.6 |
| O2-C3-C17 | 124.4 |
| C4-C3-C17 | 120.0 |
| C3-C4-C5 | 120.0 |
| C4-C5-C6 | 120.9 |
| C5-C6-C7 | 118.0 |
| C5-C6-C16 | 118.5 |
| C7-C6-C16 | 123.5 |
| C6-C7-O8 | 121.0 |
| C6-C7-C9 | 119.0 |
| O8-C7-C9 | 120.0 |
| C7-C9-C10 | 119.7 |
| C9-C10-C11 | 122.4 |

COc1ccc(C(=O)/C=C\[C@H](O)[N+](=O)[O-])cc1

| bond | length (Å) |
| --- | --- |
| C1-O2 | 1.418 |
| O2-C3 | 1.349 |
| C3:C4 | 1.393 |
| C4:C5 | 1.391 |
| C5:C6 | 1.392 |
| C6-C7 | 1.476 |
| C7=O8 | 1.225 |
| C7-C9 | 1.490 |
| C9=C10 | 1.340 |
| C10-C11 | 1.513 |
| C11-O12 | 1.355 |
| C11-N13 | 1.550 |
| N13=O14 | 1.213 |
| N13-O15 | 1.222 |
| C6:C16 | 1.403 |
| C16:C17 | 1.376 |
| C17:C3 | 1.401 |

| angle | value (degrees) |
| --- | --- |
| C1-O2-C3 | 117.4 |
| O2-C3-C4 | 124.3 |
| O2-C3-C17 | 115.6 |
| C4-C3-C17 | 120.1 |
| C3-C4-C5 | 119.3 |
| C4-C5-C6 | 121.1 |
| C5-C6-C7 | 122.6 |
| C5-C6-C16 | 118.9 |
| C7-C6-C16 | 118.5 |
| C6-C7-O8 | 120.3 |
| C6-C7-C9 | 118.0 |
| O8-C7-C9 | 121.7 |
| C7-C9-C10 | 127.7 |
| C9-C10-C11 | 128.4 |

CCCCO[C@]1(Br)CC[C@H]1C(=O)OC

| bond | length (Å) |
| --- | --- |
| C1-C2 | 1.524 |
| C2-C3 | 1.526 |
| C3-C4 | 1.511 |
| C4-O5 | 1.437 |
| O5-C6 | 1.353 |
| C6-Br7 | 2.002 |
| C6-C8 | 1.529 |
| C8-C9 | 1.545 |
| C9-C10 | 1.542 |
| C10-C11 | 1.502 |
| C11=O12 | 1.207 |
| C11-O13 | 1.335 |
| O13-C14 | 1.433 |
| C10-C6 | 1.561 |

| angle | value (degrees) |
| --- | --- |
| C1-C2-C3 | 113.4 |
| C2-C3-C4 | 113.7 |
| C3-C4-O5 | 107.5 |
| C4-O5-C6 | 116.1 |
| O5-C6-Br7 | 111.5 |
| O5-C6-C8 | 115.2 |
| O5-C6-C10 | 120.4 |
| Br7-C6-C8 | 109.4 |
| Br7-C6-C10 | 109.3 |
| C8-C6-C10 | 88.9 |
| C6-C8-C9 | 88.8 |
| C8-C9-C10 | 89.1 |
| C9-C10-C11 | 121.9 |
| C9-C10-C6 | 87.7 |

CCCCO[C@]1(Br)CC[C@@H]1C(=O)OC

| bond | length (Å) |
| --- | --- |
| C1-C2 | 1.521 |
| C2-C3 | 1.523 |
| C3-C4 | 1.510 |
| C4-O5 | 1.429 |
| O5-C6 | 1.358 |
| C6-Br7 | 1.999 |
| C6-C8 | 1.540 |
| C8-C9 | 1.545 |
| C9-C10 | 1.546 |
| C10-C11 | 1.508 |
| C11=O12 | 1.206 |
| C11-O13 | 1.338 |
| O13-C14 | 1.432 |
| C10-C6 | 1.547 |

| angle | value (degrees) |
| --- | --- |
| C1-C2-C3 | 112.1 |
| C2-C3-C4 | 113.0 |
| C3-C4-O5 | 107.5 |
| C4-O5-C6 | 115.3 |
| O5-C6-Br7 | 110.9 |
| O5-C6-C8 | 121.1 |
| O5-C6-C10 | 114.9 |
| Br7-C6-C8 | 109.3 |
| Br7-C6-C10 | 108.8 |
| C8-C6-C10 | 89.8 |
| C6-C8-C9 | 87.9 |
| C8-C9-C10 | 89.7 |
| C9-C10-C11 | 112.9 |
| C9-C10-C6 | 87.6 |

O=S(=O)(N[C@H]1CCc2scnc21)[C@H]1SCN[C@H]2CCCC[C@@H]12

| bond | length (Å) |
| --- | --- |
| O1=S2 | 1.426 |
| S2=O3 | 1.430 |
| S2-N4 | 1.632 |
| N4-C5 | 1.456 |
| C5-C6 | 1.550 |
| C6-C7 | 1.548 |
| C7-C8 | 1.496 |
| C8:S9 | 1.708 |
| S9:C10 | 1.732 |
| C10:N11 | 1.304 |
| N11:C12 | 1.370 |
| S2-C13 | 1.786 |
| C13-S14 | 1.811 |
| S14-C15 | 1.836 |
| C15-N16 | 1.436 |
| N16-C17 | 1.463 |
| C17-C18 | 1.524 |
| C18-C19 | 1.526 |
| C19-C20 | 1.524 |
| C20-C21 | 1.526 |
| C21-C22 | 1.527 |
| C12-C5 | 1.507 |
| C22-C13 | 1.530 |
| C12:C8 | 1.359 |
| C22-C17 | 1.546 |

| angle | value (degrees) |
| --- | --- |
| O1-S2-O3 | 121.6 |
| O1-S2-N4 | 106.1 |
| O1-S2-C13 | 108.9 |
| O3-S2-N4 | 106.8 |
| O3-S2-C13 | 106.7 |
| N4-S2-C13 | 105.8 |
| S2-N4-C5 | 122.0 |
| N4-C5-C6 | 110.5 |
| N4-C5-C12 | 117.0 |
| C6-C5-C12 | 101.4 |
| C5-C6-C7 | 107.7 |
| C6-C7-C8 | 100.9 |
| C7-C8-S9 | 137.0 |
| C7-C8-C12 | 113.2 |